Calculated reaction enthalpies from bond strengths (gas phase, 298.15 K, bond dissociation enthalpies in kJ/mol, ±2 kJ/mol)

NN=CC=Cc1ccncc1 + Cl -> NN=CC=Cc1ccnc(Cl)c1 + [H][H]; broken C-H in NN=CC=Cc1ccncc1 449, Cl-H in Cl 431; formed C-Cl in NN=CC=Cc1ccnc(Cl)c1 389, H-H in [H][H] 435; ΔH 880 - 824 = 56 kJ/mol

COC1CC(Cc2ccccc2)OC1=O + Cl -> COC1C(=O)OC(Cc2ccccc2)C1Cl + [H][H]; broken C-H in COC1CC(Cc2ccccc2)OC1=O 417, Cl-H in Cl 431; formed C-Cl in COC1C(=O)OC(Cc2ccccc2)C1Cl 348, H-H in [H][H] 435; ΔH 848 - 783 = 65 kJ/mol

COCC1CO1 + ClCl -> Cl + ClCOCC1CO1; broken H-C in COCC1CO1 403, Cl-Cl in ClCl 242; formed H-Cl in Cl 431, C-Cl in ClCOCC1CO1 350; ΔH 645 - 781 = -136 kJ/mol

CSc1cc(C)no1 + Br -> CBr + CSc1ccno1; broken C-C in CSc1cc(C)no1 459, Br-H in Br 365; formed C-Br in CBr 294, C-H in CSc1ccno1 487; ΔH 824 - 781 = 43 kJ/mol